Geometry, computed (gas phase, Å, at the energy minimum)

**COC(=O)c1ccc(C(C)(C)C)cn1, C11H15NO2**

Rotational constants (GHz): 2.003, 0.314, 0.289

29
COC(=O)c1ccc(C(C)(C)C)cn1 C11H15NO2
H -2.382 -2.043 1.589
C -0.045 -3.082 0.621
C -1.179 1.385 -0.399
H -1.979 2.102 -0.505
C 0.907 -0.325 -0.239
H 0.840 -0.813 3.080
C -0.219 -1.817 1.469
C -0.213 -0.597 0.559
C 1.321 3.901 -3.616
N 1.021 0.708 -1.066
H -2.172 0.158 1.042
C 0.940 -1.709 2.467
H -0.857 -3.178 -0.101
H -1.688 -1.069 2.893
C -0.016 1.548 -1.139
H 1.767 -0.984 -0.206
C 0.071 2.724 -2.060
H -1.481 -2.818 2.889
O -0.819 3.533 -2.175
H 0.944 -2.578 3.126
H 1.903 -1.666 1.960
H -0.050 -3.964 1.263
H 0.896 -3.071 0.072
C -1.524 -1.935 2.252
H 0.534 3.861 -4.365
H 2.297 3.815 -4.079
O 1.221 2.783 -2.729
H 1.237 4.832 -3.062
C -1.274 0.297 0.460

**C=CCC[C@@H](O)[C@H](O)[S@@](C)=O, C7H14O3S**

Rotational constants (GHz): 1.436, 0.580, 0.504

25
C=CCC[C@@H](O)[C@H](O)[S@@](C)=O C7H14O3S
C -1.335 -1.616 2.357
H -1.290 1.597 0.207
C -0.085 0.033 -0.612
H -2.414 -1.235 -0.014
S 2.565 0.350 -1.358
H 0.580 -1.536 -1.495
H -0.960 -1.696 3.367
C -1.440 0.656 -0.330
H -1.311 -2.507 1.743
C -2.337 -0.274 0.492
C 2.973 0.766 0.341
H -1.821 0.407 2.526
H 3.967 0.367 0.522
O 2.446 -1.142 -1.407
H 0.046 0.312 -2.931
H 2.261 0.308 1.025
H 2.984 1.850 0.449
C 0.838 1.003 -1.355
H 0.883 1.984 -0.879
C -1.818 -0.468 1.883
H -3.338 0.158 0.535
O -0.288 -1.103 -1.438
O 0.434 1.161 -2.679
H -1.916 0.895 -1.281
H 0.376 -0.270 0.332

**C=CCC[C@@H](O)[C@H](O)[S@](C)=O, C7H14O3S**

Rotational constants (GHz): 1.863, 0.501, 0.454

25
C=CCC[C@@H](O)[C@H](O)[S@](C)=O C7H14O3S
C 0.846 -0.478 -1.117
H -1.562 3.092 2.800
C -2.168 1.873 1.190
H 0.745 0.172 -1.989
S 2.548 -0.181 -0.467
O -0.121 -1.126 0.970
O 2.624 -0.959 0.811
O 0.639 -1.799 -1.498
H 3.313 -0.640 -2.665
H 0.245 0.853 0.474
C 3.433 -1.126 -1.697
C -1.527 0.115 -0.489
H 3.030 -2.134 -1.715
H -3.503 0.528 0.225
H -2.454 -0.224 1.421
H -1.862 -0.816 -0.949
H -1.517 0.881 -1.269
H -2.243 2.712 0.504
H 4.478 -1.121 -1.400
C -0.109 -0.077 0.015
H 0.787 -1.193 1.310
C -2.488 0.522 0.629
H 0.349 -2.251 -0.693
H -1.695 1.281 3.153
C -1.787 2.096 2.447

**C[Si](C)(C)N[C@@H]1CCC[C@H]1N, C8H20N2Si**

Rotational constants (GHz): 1.551, 0.550, 0.480

31
C[Si](C)(C)N[C@@H]1CCC[C@H]1N C8H20N2Si
C 0.772 0.853 -1.794
H 0.960 0.355 -3.909
H 2.426 0.062 -3.002
C 0.879 -1.445 -2.670
H -1.524 0.869 -0.351
C 1.340 0.003 -2.952
H -2.227 2.460 1.937
N -0.544 -2.489 -0.912
C 0.205 -0.158 -0.793
H 0.608 -1.986 -3.576
H 0.817 2.795 1.452
H -0.975 -3.205 -1.482
C -0.106 -0.882 2.678
H 0.696 -1.431 2.181
H -2.893 0.871 2.328
H 1.887 1.399 1.559
N -0.802 0.342 0.119
H -0.980 -1.534 2.704
H 1.510 1.510 -1.336
H -1.911 1.735 3.509
H 1.178 2.072 3.023
H 1.663 -2.013 -2.168
C -2.022 1.517 2.446
H 0.208 -0.692 3.705
H 1.023 -0.575 -0.195
C -0.276 -1.293 -1.691
C 0.983 1.850 1.972
H -1.204 -2.257 -0.179
Si -0.484 0.706 1.776
H -1.162 -0.922 -2.232
H -0.046 1.486 -2.146